Calculated conformers (isolated molecules, atoms numbered as in the SMILES, hydrogens last, machine-learned potential, ±0.1 kcal/mol)

**CS[C@@H]1C[C@H](C#N)OC1=O**

conformer  shape              ΔE (kcal/mol)
1          C1-S2-C3-C4 177°   0.00
2          C1-S2-C3-C4 -172°  0.95
3          C1-S2-C3-C4 71°    1.15
4          C1-S2-C3-C4 66°    1.88
5          C1-S2-C3-C4 -64°   2.53

**OB(O)C1CCCCCCC1**

conformer  shape                                                   ΔE (kcal/mol)
1          H12-O1-B2-O3 -1°; O1-B2-O3-H13 -179°; O1-B2-C4-C5 41°   0.00
2          H12-O1-B2-O3 -180°; O1-B2-O3-H13 -1°; O1-B2-C4-C5 -10°  0.68
3          H12-O1-B2-O3 0°; O1-B2-O3-H13 1°; O1-B2-C4-C5 48°       3.19
4          H12-O1-B2-O3 0°; O1-B2-O3-H13 1°; O1-B2-C4-C5 -117°     3.21

**C=C(C)CO/C=C/C(N)=O**

conformer  shape                                                                                      ΔE (kcal/mol)
1          C1-C2-C4-O5 -125°; C2-C4-O5-C6 -178°; C4-O5-C6-C7 0°; C6-C7-C8-N9 180°; C7-C8-N9-H20 -13°  0.00
2          C1-C2-C4-O5 -1°; C2-C4-O5-C6 -180°; C4-O5-C6-C7 0°; C6-C7-C8-N9 179°; C7-C8-N9-H20 6°      0.31
3          C1-C2-C4-O5 4°; C2-C4-O5-C6 82°; C4-O5-C6-C7 -6°; C6-C7-C8-N9 178°; C7-C8-N9-H20 -171°     0.64